**Bonds broken and formed, calculated (isolated molecules, 298.15 K, bond dissociation enthalpies in kJ/mol, ±2 kJ/mol)**

C1CCCCCCC1 + S -> SC1CCCCCCC1 + [H][H]
Broken: C-H in C1CCCCCCC1 393, S-H in S 380
Formed: C-S in SC1CCCCCCC1 300, H-H in [H][H] 435
ΔH = 773 - 735 = 38 kJ/mol

C1CCCNCCC1 + O -> OC1CCCCCCN1 + [H][H]
Broken: C-H in C1CCCNCCC1 373, O-H in O 496
Formed: C-O in OC1CCCCCCN1 385, H-H in [H][H] 435
ΔH = 869 - 820 = 49 kJ/mol